# Tautomeric equilibria (computed, isolated molecules, 298.15 K, ±1.4 to 3 kJ/mol)

tautomer A,tautomer B,ΔH (A to B) (kJ/mol),ΔG (A to B) (kJ/mol)
COCC(O)=NCC(=N)O,COCC(=O)NCC(N)=O,-109.1,-110.5
COC=C(O)NCC(N)=O,COCC(=O)NCC(N)=O,-107.5,-108.0
COCC(O)=NC=C(N)O,COCC(=O)NCC(N)=O,-130.5,-132.5
COC=C(O)NCC(=N)O,COCC(=O)NCC(N)=O,-159.7,-160.1
O=C(O)N1CCC(=[N+]([O-])O)C1,O=C(O)N1CCC([N+](=O)[O-])C1,-47.6,-45.1
C=C(O)ON1CC(=[N+]([O-])O)CC1=O,CC(=O)ON1CC([N+](=O)[O-])CC1=O,-143.2,-144.7
CC(=O)ON1CC(=[N+]([O-])O)C=C1O,CC(=O)ON1CC([N+](=O)[O-])CC1=O,-97.4,-97.2
C=C(O)ON1CC([N+](=O)[O-])CC1=O,CC(=O)ON1CC([N+](=O)[O-])CC1=O,-100.8,-104.4
C=C(O)ON1CC([N+](=O)[O-])C=C1O,CC(=O)ON1CC([N+](=O)[O-])CC1=O,-176.3,-178.1
CS(=O)(=O)c1cccc(C(O)=CC2OCCCS2)c1,CS(=O)(=O)c1cccc(C(=O)CC2OCCCS2)c1,-28.7,-28.8
C=C(O)N=CNC,CN=CNC(C)=O,-86.1,-88.1
CNC=NC(C)=O,CN=CNC(C)=O,-10.1,-8.7
CN=CN=C(C)O,CN=CNC(C)=O,-28.5,-33.3
N#CCC=C(O)CC=S,N#CCCC(=O)C=CS,-69.5,-68.4
N#CCCC(=O)CC=S,N#CCCC(=O)C=CS,-30.0,-27.1
N#CCC=C(O)C=CS,N#CCCC(=O)C=CS,-53.7,-50.1
N#CCCC(O)=CC=S,N#CCCC(=O)C=CS,-6.5,-9.9